Calculated isomers of C6H10ClNOS (isolated molecules, 298.15 K, machine-learned potential, ±0.009 eV):

{"isomer": "CC(=O)N[C@H]1C[C@@H](Cl)CS1", "delta_h_relative_to_the_lowest_isomer_listed_ev": 0.000}
{"isomer": "CC(=O)N[C@H]1C[C@H](Cl)CS1", "delta_h_relative_to_the_lowest_isomer_listed_ev": 0.004}